Effects of one substituent, calculated (isolated molecules, 298.15 K, machine-learned potential, ±0.02 eV):

Bond dissociation enthalpy:

| substituent | molecule | product | bond dissociation enthalpy (eV) |
| --- | --- | --- | --- |
| 4-methylphenyl | Cc1ccc(CSCC(=O)O)cc1 | [CH2]c1ccc(C)cc1 + O=C(O)C[S] | 2.824 |
| isopropyl | CC(C)CSCC(=O)O | [CH2]C(C)C + O=C(O)C[S] | 3.296 |
| mercapto | O=C(O)CSCS | O=C(O)C[S] + [CH2]S | 3.015 |
| cyclopropyl | O=C(O)CSCC1CC1 | O=C(O)C[S] + [CH2]C1CC1 | 3.202 |
| carboxy | O=C(O)CSCC(=O)O | [CH2]C(=O)O + O=C(O)C[S] | 3.047 |
| benzyl | O=C(O)CSCCc1ccccc1 | O=C(O)C[S] + [CH2]Cc1ccccc1 | 3.341 |
| carbamoyl | NC(=O)CSCC(=O)O | [CH2]C(N)=O + O=C(O)C[S] | 3.182 |
| bromo | O=C(O)CSCBr | O=C(O)C[S] + [CH2]Br | 3.225 |
| chloro | O=C(O)CSCCl | O=C(O)C[S] + [CH2]Cl | 3.159 |
| ethyl | CCCSCC(=O)O | [CH2]CC + O=C(O)C[S] | 3.278 |
| methyl | CCSCC(=O)O | [CH2]C + O=C(O)C[S] | 3.255 |
| amino | NCSCC(=O)O | [CH2]N + O=C(O)C[S] | 3.054 |
| trifluoromethyl | O=C(O)CSCC(F)(F)F | O=C(O)C[S] + [CH2]C(F)(F)F | 3.291 |
| hydroxy | O=C(O)CSCO | O=C(O)C[S] + [CH2]O | 3.214 |
| nitro | O=C(O)CSC[N+](=O)[O-] | O=C(O)C[S] + [CH2][N+](=O)[O-] | 3.206 |
| aminomethyl | NCCSCC(=O)O | [CH2]CN + O=C(O)C[S] | 3.294 |
| methoxycarbonyl | COC(=O)CSCC(=O)O | [CH2]C(=O)OC + O=C(O)C[S] | 3.068 |
| vinyl | C=CCSCC(=O)O | [CH2]C=C + O=C(O)C[S] | 2.719 |
| acetyl | CC(=O)CSCC(=O)O | [CH2]C(C)=O + O=C(O)C[S] | 3.032 |
| fluoro | O=C(O)CSCF | O=C(O)C[S] + [CH2]F | 3.325 |
| methoxy | COCSCC(=O)O | [CH2]OC + O=C(O)C[S] | 3.167 |
| methylsulfonyl | CS(=O)(=O)CSCC(=O)O | [CH2]S(C)(=O)=O + O=C(O)C[S] | 3.414 |
| acetoxy | CC(=O)OCSCC(=O)O | [CH2]OC(C)=O + O=C(O)C[S] | 3.257 |
| tert-butyl | CC(C)(C)CSCC(=O)O | [CH2]C(C)(C)C + O=C(O)C[S] | 3.296 |
| formyl | O=CCSCC(=O)O | [CH2]C=O + O=C(O)C[S] | 2.962 |
| hydroxymethyl | O=C(O)CSCCO | O=C(O)C[S] + [CH2]CO | 3.363 |
| ethynyl | C#CCSCC(=O)O | C#C[CH2] + O=C(O)C[S] | 2.742 |
| acetamido | CC(=O)NCSCC(=O)O | [CH2]NC(C)=O + O=C(O)C[S] | 3.045 |
| H | CSCC(=O)O | [CH3] + O=C(O)C[S] | 3.266 |
| methylthio | CSCSCC(=O)O | [CH2]SC + O=C(O)C[S] | 2.990 |
| phenyl | O=C(O)CSCc1ccccc1 | O=C(O)C[S] + [CH2]c1ccccc1 | 2.829 |
| cyano | N#CCSCC(=O)O | [CH2]C#N + O=C(O)C[S] | 2.888 |
| dimethylamino | CN(C)CSCC(=O)O | [CH2]N(C)C + O=C(O)C[S] | 3.086 |

| substituent | molecule | product | bond dissociation enthalpy (eV) |
| --- | --- | --- | --- |
| hydroxymethyl | Nc1ccc(-c2cccc(CCO)c2)cc1 | Nc1ccc(-c2[c]ccc(CCO)c2)cc1 + [H] | 4.885 |
| methylthio | CSCc1cccc(-c2ccc(N)cc2)c1 | CSCc1cc[c]c(-c2ccc(N)cc2)c1 + [H] | 4.884 |
| chloro | Nc1ccc(-c2cccc(CCl)c2)cc1 | Nc1ccc(-c2[c]ccc(CCl)c2)cc1 + [H] | 4.886 |
| aminomethyl | NCCc1cccc(-c2ccc(N)cc2)c1 | NCCc1cc[c]c(-c2ccc(N)cc2)c1 + [H] | 4.882 |
| H | Cc1cccc(-c2ccc(N)cc2)c1 | Cc1cc[c]c(-c2ccc(N)cc2)c1 + [H] | 4.885 |
| amino | NCc1cccc(-c2ccc(N)cc2)c1 | NCc1cc[c]c(-c2ccc(N)cc2)c1 + [H] | 4.882 |

Deprotonation enthalpy:

| substituent | molecule | product | deprotonation enthalpy (eV) |
| --- | --- | --- | --- |
| acetoxy | CC(=O)OCC(N)CC1CC1 | CC(=O)OCC([NH-])CC1CC1 | 16.837 |
| tert-butyl | CC(C)(C)CC(N)CC1CC1 | CC(C)(C)CC([NH-])CC1CC1 | 16.842 |
| amino | NCC(N)CC1CC1 | [NH-]C(CN)CC1CC1 | 16.856 |
| aminomethyl | NCCC(N)CC1CC1 | [NH-]C(CCN)CC1CC1 | 16.787 |
| acetyl | CC(=O)CC(N)CC1CC1 | CC(=O)CC([NH-])CC1CC1 | 16.736 |
| formyl | NC(CC=O)CC1CC1 | [NH-]C(CC=O)CC1CC1 | 16.624 |
| methoxycarbonyl | COC(=O)CC(N)CC1CC1 | COC(=O)CC([NH-])CC1CC1 | 16.864 |
| hydroxy | NC(CO)CC1CC1 | [NH-]C(CO)CC1CC1 | 16.547 |
| methylsulfonyl | CS(=O)(=O)CC(N)CC1CC1 | CS(=O)(=O)CC([NH-])CC1CC1 | 16.289 |
| cyano | N#CCC(N)CC1CC1 | N#CCC([NH-])CC1CC1 | 16.507 |
| methylthio | CSCC(N)CC1CC1 | CSCC([NH-])CC1CC1 | 16.829 |
| ethyl | CCCC(N)CC1CC1 | CCCC([NH-])CC1CC1 | 17.004 |
| nitro | NC(CC1CC1)C[N+](=O)[O-] | [NH-]C(CC1CC1)C[N+](=O)[O-] | 16.290 |
| H | CC(N)CC1CC1 | CC([NH-])CC1CC1 | 17.064 |
| methoxy | COCC(N)CC1CC1 | COCC([NH-])CC1CC1 | 16.967 |
| acetamido | CC(=O)NCC(N)CC1CC1 | CC(=O)NCC([NH-])CC1CC1 | 16.445 |
| cyclopropyl | NC(CC1CC1)CC1CC1 | [NH-]C(CC1CC1)CC1CC1 | 17.067 |
| vinyl | C=CCC(N)CC1CC1 | C=CCC([NH-])CC1CC1 | 16.909 |
| trifluoromethyl | NC(CC1CC1)CC(F)(F)F | [NH-]C(CC1CC1)CC(F)(F)F | 16.716 |
| benzyl | NC(CCc1ccccc1)CC1CC1 | [NH-]C(CCc1ccccc1)CC1CC1 | 16.759 |
| isopropyl | CC(C)CC(N)CC1CC1 | CC(C)CC([NH-])CC1CC1 | 16.956 |
| phenyl | NC(Cc1ccccc1)CC1CC1 | [NH-]C(Cc1ccccc1)CC1CC1 | 16.839 |
| hydroxymethyl | NC(CCO)CC1CC1 | [NH-]C(CCO)CC1CC1 | 16.467 |
| fluoro | NC(CF)CC1CC1 | [NH-]C(CF)CC1CC1 | 16.743 |
| ethynyl | C#CCC(N)CC1CC1 | C#CCC([NH-])CC1CC1 | 16.802 |
| dimethylamino | CN(C)CC(N)CC1CC1 | CN(C)CC([NH-])CC1CC1 | 17.007 |
| methyl | CCC(N)CC1CC1 | CCC([NH-])CC1CC1 | 16.984 |